Torsional profiles of FC(F)CP, computed (isolated molecules, the rest relaxed at each angle, atoms numbered as in the SMILES, hydrogens last, machine-learned potential, ±0.1 kcal/mol)

F1-C2-C4-P5 angle (degrees)  energy (kcal/mol)
-150                         1.5
-120                         3.5
-90                          2.2
-60                          0.8
-30                          2.2
0                            4.1
30                           2.2
60                           0.8
90                           2.2
120                          3.5
150                          1.5
180                          0.0